## Electron affinities of radicals (computed, isolated molecules, 298.15 K, from a machine-learned potential, ±0.5 kcal/mol)

{"radical": "COC(=O)c1cocc1C[NH]", "anion": "COC(=O)c1cocc1C[NH-]", "electron_affinity_kcal_per_mol": 24.7}